Computed bond lengths and angles of COC(=O)c1ccncc1C(=O)O (gas phase, atoms numbered as in the SMILES, hydrogens last)

bond,length (Å)
C1-O2,1.434
O2-C3,1.334
C3=O4,1.202
C3-C5,1.497
C5:C6,1.386
C6:C7,1.390
C7:N8,1.334
N8:C9,1.333
C9:C10,1.395
C10-C11,1.483
C11=O12,1.204
C11-O13,1.346
C10:C5,1.396

angle,value (degrees)
C1-O2-C3,114.1
O2-C3-O4,125.2
O2-C3-C5,111.1
O4-C3-C5,123.6
C3-C5-C6,118.6
C3-C5-C10,123.2
C6-C5-C10,118.2
C5-C6-C7,118.8
C6-C7-N8,123.8
C7-N8-C9,117.0
N8-C9-C10,123.8
C9-C10-C11,121.0
C9-C10-C5,118.3
C11-C10-C5,120.5